Reaction enthalpies from bond strengths, calculated (isolated molecules, 298.15 K, bond dissociation enthalpies in kcal/mol, ±0.6 kcal/mol)

COC(=O)C1CCCC(C(=O)O)N1 + [H][H] -> COC(=O)C1CCCC(C=O)N1 + O: ΔH 5.2 kcal/mol
  broken: C-O in COC(=O)C1CCCC(C(=O)O)N1 107.9, H-H in [H][H] 104.1
  formed: C-H in COC(=O)C1CCCC(C=O)N1 88.2, O-H in O 118.6

Clc1ccc(-c2ccccc2)[nH]1 + ClCl -> Clc1ccc(-c2ccc(Cl)[nH]2)cc1 + Cl: ΔH -29.2 kcal/mol
  broken: C-H in Clc1ccc(-c2ccccc2)[nH]1 113.2, Cl-Cl in ClCl 57.8
  formed: C-Cl in Clc1ccc(-c2ccc(Cl)[nH]2)cc1 97.2, H-Cl in Cl 103.0